Enthalpies of isomers, computed (isolated molecules, 298.15 K)

C3H3NO (±0.2 kcal/mol)

isomer: ΔH relative to the lowest isomer listed (kcal/mol)
c1cocn1: 0.0
c1cnoc1: 23.0
C=CC#[N+][O-]: 58.9

C18H23N (±0.3 kcal/mol)

C(#C[C@@H]1CCCCC[C@H]2CC[C@@H]21)Cc1cccnc1: 0.0
C(#C[C@@H]1CCCCC[C@@H]2CC[C@H]21)Cc1cccnc1: 1.0
C(#C[C@@H]1CCCCC[C@H]2CC[C@H]21)Cc1cccnc1: 1.9
C(#C[C@@H]1CCCCC[C@@H]2CC[C@@H]21)Cc1cccnc1: 2.1

C8H10O3 (±0.2 kcal/mol)

CC#CCO/C=C/CC(=O)O: 0.0
CC#CCO/C=C\CC(=O)O: 0.5

C19H29N3O2 (±0.3 kcal/mol)

CCC(C)(C)[C@@H]1[C@@H](C)[C@@H]2C[C@H](COc3cnc(/C=N\O)cn3)C[C@@H]21: 0.0
CCC(C)(C)[C@@H]1[C@@H](C)[C@@H]2C[C@@H](COc3cnc(/C=N/O)cn3)C[C@H]21: 13.4
CCC(C)(C)[C@@H]1[C@@H](C)[C@@H]2C[C@@H](COc3cnc(/C=N\O)cn3)C[C@H]21: 14.9

C7H13NO3 (±0.5 kcal/mol)

CCC[C@@H](OC(C)=O)C(N)=O: 0.0
COC[C@@H]1COC(=O)[C@H]1CN: 32.2
COC[C@@H]1C(=O)OC[C@H]1CN: 32.5
CN(C)[C@@H]1C(=O)OC[C@H]1CO: 34.1
C=C[C@@H](CO)OC(=O)CCN: 35.5
CC(=O)O[C@@H](C=O)CN(C)C: 37.5
C=C[C@@H](N)OC(=O)CCOC: 43.4
CC(=O)O[C@@H](CCN)[C@H]1CO1: 46.3
NC[C@@H]1CCC[C@H]1C(=O)OO: 71.2
O=[N+]([O-])[C@@H]1CCCC[C@H]1CO: 78.2
CO[C@@H]1CCC[C@@H]([N+](=O)[O-])C1: 86.7
CO[C@@H]1CCCC[C@H]1[N+](=O)[O-]: 87.1

C14H16O (±0.7 kcal/mol)

CC(=O)[C@@H]1C[C@H]1/C=C/Cc1ccccc1: 0.0
CC(=O)C[C@@H]1C[C@@H]1/C=C/c1ccccc1: 1.2
C=C(C)[C@@H]1C[C@H]1/C=C\Oc1ccccc1: 23.7
C=C[C@@H]1C[C@H]1/C=C/c1ccc(OC)cc1: 25.9
Cc1ccc([C@@H]2C[C@@H]2/C=C/[C@H]2CO2)cc1: 29.6